Acidities of CSCNC(=O)OCO (computed, gas phase, 298.15 K, machine-learned potential, ±0.5 kcal/mol)

ion formed: atom; deprotonation enthalpy (kcal/mol)
CSC[N-]C(=O)OCO: N; 347.5